Proton affinities of CC(=O)Oc1cccc2cc(C(=O)O)[nH]c12, computed (gas phase, 298.15 K, ±3 kJ/mol)

| ion formed | atom | proton affinity (kJ/mol) |
| --- | --- | --- |
| CC(=O)Oc1cccc2cc(C(O)=[OH+])[nH]c12 | O | 851 |
| CC(=[OH+])Oc1cccc2cc(C(=O)O)[nH]c12 | O | 833 |